Calculated tautomers (isolated molecules, 298.15 K, machine-learned potential, ±0.7 kcal/mol)

tautomer A: tautomer B, ΔH (A to B) (kcal/mol), ΔG (A to B) (kcal/mol), B at equilibrium (%)
CN(C)C=NC(O)=Cc1ccncc1: CN(C)C=NC(=O)Cc1ccncc1, -12.7, -13.0, >99
CN(C)C=NC(=O)C=C1C=CNC=C1: CN(C)C=NC(=O)Cc1ccncc1, -13.0, -13.1, >99
N#CCCCC(=N)O: N#CCCCC(N)=O, -12.5, -13.0, >99
N#CCCC=C(N)O: N#CCCCC(N)=O, -24.4, -24.5, >99
N=C(O)C=C(O)c1cccc(C(F)(F)F)c1: NC(=O)CC(=O)c1cccc(C(F)(F)F)c1, -15.7, -16.3, >99
N=C(O)CC(=O)c1cccc(C(F)(F)F)c1: NC(=O)CC(=O)c1cccc(C(F)(F)F)c1, -13.4, -13.5, >99
NC(O)=CC(=O)c1cccc(C(F)(F)F)c1: NC(=O)CC(=O)c1cccc(C(F)(F)F)c1, -2.4, -2.2, 98
NC(=O)C=C(O)c1cccc(C(F)(F)F)c1: NC(=O)CC(=O)c1cccc(C(F)(F)F)c1, 1.7, 1.4, 9